**Bond dissociation enthalpy by substituent, computed (isolated molecules, 298.15 K, ±2 kJ/mol)**

| substituent | molecule | product | bond dissociation enthalpy (kJ/mol) |
| --- | --- | --- | --- |
| dimethylamino | CN(C)COC(=O)NCC1CC1 | CN(C)COC(=O)[N]CC1CC1 + [H] | 450 |
| vinyl | C=CCOC(=O)NCC1CC1 | C=CCOC(=O)[N]CC1CC1 + [H] | 451 |
| acetoxy | CC(=O)OCOC(=O)NCC1CC1 | CC(=O)OCOC(=O)[N]CC1CC1 + [H] | 461 |
| cyano | N#CCOC(=O)NCC1CC1 | N#CCOC(=O)[N]CC1CC1 + [H] | 451 |
| phenyl | O=C(NCC1CC1)OCc1ccccc1 | O=C([N]CC1CC1)OCc1ccccc1 + [H] | 445 |
| hydroxymethyl | O=C(NCC1CC1)OCCO | O=C([N]CC1CC1)OCCO + [H] | 453 |
| fluoro | O=C(NCC1CC1)OCF | O=C([N]CC1CC1)OCF + [H] | 449 |
| hydroxy | O=C(NCC1CC1)OCO | O=C([N]CC1CC1)OCO + [H] | 454 |

| substituent | molecule | product | bond dissociation enthalpy (kJ/mol) |
| --- | --- | --- | --- |
| methoxycarbonyl | COC(=O)CCCCCC(C)C | [CH2]CCC(=O)OC + [CH2]CC(C)C | 372 |
| trifluoromethyl | CC(C)CCCCCC(F)(F)F | [CH2]CC(C)C + [CH2]CCC(F)(F)F | 372 |
| fluoro | CC(C)CCCCCF | [CH2]CC(C)C + [CH2]CCF | 372 |
| dimethylamino | CC(C)CCCCCN(C)C | [CH2]CC(C)C + [CH2]CCN(C)C | 370 |
| chloro | CC(C)CCCCCCl | [CH2]CC(C)C + [CH2]CCCl | 373 |
| amino | CC(C)CCCCCN | [CH2]CC(C)C + [CH2]CCN | 371 |
| carbamoyl | CC(C)CCCCCC(N)=O | [CH2]CC(C)C + [CH2]CCC(N)=O | 373 |
| ethynyl | C#CCCCCCC(C)C | C#CCC[CH2] + [CH2]CC(C)C | 372 |